# Electron affinities of radicals, computed (gas phase, 298.15 K, ±0.02 eV)

radical	anion	electron affinity (eV)
C=CCC([NH])CN	C=CCC([NH-])CN	1.126
C=CCC(N)C[NH]	C=CCC(N)C[NH-]	1.046
C=CCC([NH])C[N+](=O)[O-]	C=CCC([NH-])C[N+](=O)[O-]	1.783
[CH2]C(=O)CC(N)CBr	[CH2-]C(=O)CC(N)CBr	2.299
CC(=O)[CH]C(N)CBr	CC(=O)[CH-]C(N)CBr	2.282